Heats of reaction, calculated (gas phase, 298.15 K, machine-learned potential, ±3 kJ/mol):

reaction,type,heat of reaction (kJ/mol),Gibbs energy of reaction (kJ/mol)
CSCC=Cc1cccc(N(C)C)c1 + OO = CN(C)c1cccc(C=CCS(C)=O)c1 + O,oxidation of the sulfur atom with hydrogen peroxide,-219,-212
CSCC=Cc1cccc(N(C)C)c1 + C = CC=Cc1cccc(N(C)C)c1 + CSC,exchange of groups with methane,19,9
CSCC=Cc1cccc(N(C)C)c1 + ClCl = CSCC=Cc1cc(Cl)cc(N(C)C)c1 + Cl,chlorination of the aromatic ring,-126,-124
CSCC=Cc1cccc(N(C)C)c1 + C = C=CCSC + Cc1cccc(N(C)C)c1,exchange of groups with methane,32,19
CSCC=Cc1cccc(N)c1 + ClCl = Nc1cccc(C=CCSCCl)c1 + Cl,chlorination of a saturated carbon,-120,-114
CSCC=Cc1cccc(N)c1 + O[N+](=O)[O-] = CSCC=Cc1cc(N)ccc1[N+](=O)[O-] + O,nitration of the aromatic ring with nitric acid,-123,-115
CSCC=Cc1cccc(N)c1 + ClCl = CSCC=Cc1ccc(Cl)c(N)c1 + Cl,chlorination of the aromatic ring,-128,-124
CSCC=Cc1cccc(N)c1 + O = CSCCC(O)c1cccc(N)c1,addition of water to the C=C bond,-30,18
CSCC=Cc1cccc(NC(C)=O)c1 + Cl = CSCC(Cl)Cc1cccc(NC(C)=O)c1,addition of hydrogen chloride to the C=C bond,-55,-7
CSCC=Cc1cccc(NC(C)=O)c1 + BrBr = CSCC(Br)C(Br)c1cccc(NC(C)=O)c1,addition of bromine to the C=C bond,-100,-49
CSCC=Cc1cccc(NC(C)=O)c1 + C = C=Cc1cccc(NC(C)=O)c1 + CCSC,exchange of groups with methane,27,15
CSCC=Cc1cccc(NC(C)=O)c1 + C = CC=Cc1cccc(NC(C)=O)c1 + CSC,exchange of groups with methane,17,7
CSCC=Cc1cccc(SC)c1 + ClCl = CSCC=Cc1ccc(Cl)c(SC)c1 + Cl,chlorination of the aromatic ring,-116,-113
CSCC=Cc1cccc(SC)c1 + O[N+](=O)[O-] = CSCC=Cc1cc(SC)cc([N+](=O)[O-])c1 + O,nitration of the aromatic ring with nitric acid,-128,-121
CSCC=Cc1cccc(SC)c1 + O = CSCC(O)Cc1cccc(SC)c1,addition of water to the C=C bond,-39,12
CSCC=Cc1cccc(SC)c1 + Cl = CSCCC(Cl)c1cccc(SC)c1,addition of hydrogen chloride to the C=C bond,-50,-2
CSCC=Cc1cccc([N+](=O)[O-])c1 + C = CC=Cc1cccc([N+](=O)[O-])c1 + CSC,exchange of groups with methane,16,6
CSCC=Cc1cccc([N+](=O)[O-])c1 + C = C=CCSC + Cc1cccc([N+](=O)[O-])c1,exchange of groups with methane,29,16
CSCC=Cc1cccc([N+](=O)[O-])c1 + O[N+](=O)[O-] = CSCC=Cc1ccc([N+](=O)[O-])c([N+](=O)[O-])c1 + O,nitration of the aromatic ring with nitric acid,-81,-74
CSCC=Cc1cccc([N+](=O)[O-])c1 + O = CSCCC(O)c1cccc([N+](=O)[O-])c1,addition of water to the C=C bond,-34,17
CSc1cccc(C=CCC(=O)O)c1 + O[N+](=O)[O-] = CSc1cc(C=CCC(=O)O)cc([N+](=O)[O-])c1 + O,nitration of the aromatic ring with nitric acid,-127,-121
CSc1cccc(C=CCC(=O)O)c1 + ClCl = CSc1cccc(C=CC(Cl)C(=O)O)c1 + Cl,chlorination of a saturated carbon,-105,-102
CSc1cccc(C=CCC(=O)O)c1 + C = CCC=Cc1cccc(SC)c1 + O=CO,exchange of groups with methane,38,29
CSc1cccc(C=CCC(=O)O)c1 + [H][H] = CSc1cccc(CCCC(=O)O)c1,hydrogenation of the C=C bond,-115,-77
CSc1cccc(C=CCC2CC2)c1 + Cl = CSc1cccc(CC(Cl)CC2CC2)c1,addition of hydrogen chloride to the C=C bond,-61,-13
CSc1cccc(C=CCC2CC2)c1 + Cl = CSc1cccc(C(Cl)CCC2CC2)c1,addition of hydrogen chloride to the C=C bond,-51,-5
CSc1cccc(C=CCC2CC2)c1 + [H][H] = CSc1cccc(C=CCC(C)C)c1,opening of the three-membered ring with hydrogen,-160,-126
CSc1cccc(C=CCC2CC2)c1 + O = CSc1cccc(C(O)CCC2CC2)c1,addition of water to the C=C bond,-33,14
CSc1cccc(C=CCC=O)c1 + BrBr = CSc1cccc(C(Br)C(Br)CC=O)c1,addition of bromine to the C=C bond,-107,-53
CSc1cccc(C=CCC=O)c1 + O[N+](=O)[O-] = CSc1cc(C=CCC=O)cc([N+](=O)[O-])c1 + O,nitration of the aromatic ring with nitric acid,-127,-121
CSc1cccc(C=CCC=O)c1 + Cl = CSc1cccc(CC(Cl)CC=O)c1,addition of hydrogen chloride to the C=C bond,-58,-9
CSc1cccc(C=CCC=O)c1 + Cl = CSc1cccc(C(Cl)CCC=O)c1,addition of hydrogen chloride to the C=C bond,-58,-9
CSc1cccc(C=CCCc2ccccc2)c1 + O[N+](=O)[O-] = CSc1cc(C=CCCc2ccccc2)cc([N+](=O)[O-])c1 + O,nitration of the aromatic ring with nitric acid,-127,-124
CSc1cccc(C=CCCc2ccccc2)c1 + BrBr = CSc1cccc(C(Br)C(Br)CCc2ccccc2)c1,addition of bromine to the C=C bond,-111,-62
CSc1cccc(C=CCCc2ccccc2)c1 + ClCl = ClCSc1cccc(C=CCCc2ccccc2)c1 + Cl,chlorination of a saturated carbon,-109,-109
CSc1cccc(C=CCCc2ccccc2)c1 + ClCl = CSc1cccc(C=CCCc2ccccc2)c1Cl + Cl,chlorination of the aromatic ring,-111,-112
CSc1cccc(C=CCN)c1 + C = C=Cc1cccc(SC)c1 + CCN,exchange of groups with methane,22,13
CSc1cccc(C=CCN)c1 + ClCl = CSc1ccc(Cl)c(C=CCN)c1 + Cl,chlorination of the aromatic ring,-121,-118
CSc1cccc(C=CCN)c1 + O = CSc1cccc(CC(O)CN)c1,addition of water to the C=C bond,-46,4
CSc1cccc(C=CCN)c1 + [H][H] = CSc1cccc(CCCN)c1,hydrogenation of the C=C bond,-108,-71
CSc1cccc(C=CCO)c1 + ClCl = CSc1cc(C=CCO)ccc1Cl + Cl,chlorination of the aromatic ring,-115,-113
CSc1cccc(C=CCO)c1 + C = C=CCO + CSc1cccc(C)c1,exchange of groups with methane,34,22
CSc1cccc(C=CCO)c1 + Br = CSc1cccc(C(Br)CCO)c1,addition of hydrogen bromide to the C=C bond,-64,-17
CSc1cccc(C=CCO)c1 + O[N+](=O)[O-] = CSc1cc(C=CCO)cc([N+](=O)[O-])c1 + O,nitration of the aromatic ring with nitric acid,-127,-121
CSc1cccc(C=CC[N+](=O)[O-])c1 + C = C=CC[N+](=O)[O-] + CSc1cccc(C)c1,exchange of groups with methane,35,20
CSc1cccc(C=CC[N+](=O)[O-])c1 + O = CSc1cccc(CC(O)C[N+](=O)[O-])c1,addition of water to the C=C bond,-45,6
CSc1cccc(C=CC[N+](=O)[O-])c1 + ClCl = O=[N+]([O-])CC=Cc1cccc(SCCl)c1 + Cl,chlorination of a saturated carbon,-109,-106
CSc1cccc(C=CC[N+](=O)[O-])c1 + OO = CS(=O)c1cccc(C=CC[N+](=O)[O-])c1 + O,oxidation of the sulfur atom with hydrogen peroxide,-211,-204